**Isomers, calculated (isolated molecules, 298.15 K)**

**C7H9NO2 (±1.9 kJ/mol)**

isomer,enthalpy above the lowest of these (kJ/mol)
N#C[C@H]1CCC[C@@H]1C(=O)O,0.0
CC(=O)c1ccc(CO)[nH]1,49.3
OCc1nc(C2CC2)co1,179.6
CC#C[C@H](C[C@@H]1CO1)N=O,544.1

**C4H9NO (±0.7 kJ/mol)**

isomer,enthalpy above the lowest of these (kJ/mol)
C/N=C/CCO,0.0
C/N=C\CCO,27.5

**C15H17BrN4O2 (±1.3 kJ/mol)**

isomer,enthalpy above the lowest of these (kJ/mol)
CC(=O)[C@]1(Nc2nnco2)CC[C@H]1N(C)c1ccc(Br)cc1,0.0
CC(=O)[C@]1(Nc2nnco2)CC[C@@H]1N(C)c1ccc(Br)cc1,3.6

**C15H20F3N3O (±4 kJ/mol)**

isomer,enthalpy above the lowest of these (kJ/mol)
CN[C@@H]1[C@@H](C(C)(C)C)c2ncc(C(F)(F)F)cc2[C@H]1C(N)=O,0.0
C=C[C@H]1CCC[C@](CCCc2cnncn2)(OC(F)(F)F)C1,208.9
CN(C)[C@H]1CC[C@](C)(/N=N/c2ccccc2)[C@H]1OC(F)(F)F,226.0

**C6H12ClN (±0.8 kJ/mol)**

isomer,enthalpy above the lowest of these (kJ/mol)
NC[C@H]1CC[C@@H]1CCl,0.0
NC[C@H]1CC[C@H]1CCl,7.3

**C13H18N2 (±3 kJ/mol)**

isomer,enthalpy above the lowest of these (kJ/mol)
Cc1ccc(C[C@](N)(C#N)C(C)C)cc1,0.0
Cc1ccc([C@](N)(C#N)CC(C)C)cc1,12.1
C=C(C)/C=C/N(C)Cc1ccc(N)cc1,112.8
C=CCCN(C)/C=C/c1ccc(N)cc1,135.7
C=C[C@H](CN)C[C@@H](C=C)c1ccncc1,149.1

**C12H16NP (±1 kJ/mol)**

isomer,enthalpy above the lowest of these (kJ/mol)
CP(C)/C=C(/c1ccncc1)C1CC1,0.0
CP(C)/C=C(\c1ccncc1)C1CC1,0.4

**C4H4F3NO (±1.7 kJ/mol)**

isomer,enthalpy above the lowest of these (kJ/mol)
O=C1C[C@H](C(F)(F)F)N1,0.0
N#CCCOC(F)(F)F,10.7
N#C[C@H](O)CC(F)(F)F,22.7
NC#CCOC(F)(F)F,170.7